Bond dissociation enthalpy by substituent (calculated, gas phase, 298.15 K, ±0.6 kcal/mol)

substituent	molecule	product	bond dissociation enthalpy (kcal/mol)
isopropyl	CC(C)CCCCCCO	[CH2]CC(C)C + [CH2]CCCO	88.1
tert-butyl	CC(C)(C)CCCCCCO	[CH2]CC(C)(C)C + [CH2]CCCO	88.3
aminomethyl	NCCCCCCCO	[CH2]CCN + [CH2]CCCO	88.6
methyl	CCCCCCCO	[CH2]CC + [CH2]CCCO	88.8
benzyl	OCCCCCCCc1ccccc1	[CH2]CCCO + [CH2]CCc1ccccc1	88.9
cyclopropyl	OCCCCCCC1CC1	[CH2]CCCO + [CH2]CC1CC1	89.0
chloro	OCCCCCCCl	[CH2]CCCO + [CH2]CCl	89.0
acetyl	CC(=O)CCCCCCO	[CH2]CC(C)=O + [CH2]CCCO	89.0
methoxycarbonyl	COC(=O)CCCCCCO	[CH2]CC(=O)OC + [CH2]CCCO	89.2
carboxy	O=C(O)CCCCCCO	[CH2]CC(=O)O + [CH2]CCCO	89.4
formyl	O=CCCCCCCO	[CH2]CC=O + [CH2]CCCO	89.7
vinyl	C=CCCCCCCO	[CH2]CC=C + [CH2]CCCO	89.8
phenyl	OCCCCCCc1ccccc1	[CH2]CCCO + [CH2]Cc1ccccc1	89.8
ethynyl	C#CCCCCCCO	C#CC[CH2] + [CH2]CCCO	89.9
acetoxy	CC(=O)OCCCCCCO	[CH2]COC(C)=O + [CH2]CCCO	90.1
methoxy	COCCCCCCO	[CH2]COC + [CH2]CCCO	90.1
hydroxymethyl	OCCCCCCCO	[CH2]CCO + [CH2]CCCO	90.5
nitro	O=[N+]([O-])CCCCCCO	[CH2]C[N+](=O)[O-] + [CH2]CCCO	90.9
amino	NCCCCCCO	[CH2]CN + [CH2]CCCO	91.4
cyano	N#CCCCCCCO	[CH2]CC#N + [CH2]CCCO	91.5

substituent	molecule	product	bond dissociation enthalpy (kcal/mol)
aminomethyl	CC(=O)Oc1cccc(CN)n1	CC(=O)Oc1c[c]cc(CN)n1 + [H]	112.1
dimethylamino	CC(=O)Oc1cccc(N(C)C)n1	CC(=O)Oc1c[c]cc(N(C)C)n1 + [H]	112.3
isopropyl	CC(=O)Oc1cccc(C(C)C)n1	CC(=O)Oc1c[c]cc(C(C)C)n1 + [H]	112.4
ethyl	CCc1cccc(OC(C)=O)n1	CCc1c[c]cc(OC(C)=O)n1 + [H]	112.5
H	CC(=O)Oc1ccccn1	CC(=O)Oc1c[c]ccn1 + [H]	112.6
acetyl	CC(=O)Oc1cccc(C(C)=O)n1	CC(=O)Oc1c[c]cc(C(C)=O)n1 + [H]	112.6
phenyl	CC(=O)Oc1cccc(-c2ccccc2)n1	CC(=O)Oc1c[c]cc(-c2ccccc2)n1 + [H]	112.6
methylthio	CSc1cccc(OC(C)=O)n1	CSc1c[c]cc(OC(C)=O)n1 + [H]	112.7
amino	CC(=O)Oc1cccc(N)n1	CC(=O)Oc1c[c]cc(N)n1 + [H]	112.7
mercapto	CC(=O)Oc1cccc(S)n1	CC(=O)Oc1c[c]cc(S)n1 + [H]	112.8
carbamoyl	CC(=O)Oc1cccc(C(N)=O)n1	CC(=O)Oc1c[c]cc(C(N)=O)n1 + [H]	112.8
formyl	CC(=O)Oc1cccc(C=O)n1	CC(=O)Oc1c[c]cc(C=O)n1 + [H]	112.9
methoxycarbonyl	COC(=O)c1cccc(OC(C)=O)n1	COC(=O)c1c[c]cc(OC(C)=O)n1 + [H]	113.0
ethynyl	C#Cc1cccc(OC(C)=O)n1	C#Cc1c[c]cc(OC(C)=O)n1 + [H]	113.0
bromo	CC(=O)Oc1cccc(Br)n1	CC(=O)Oc1c[c]cc(Br)n1 + [H]	113.0
hydroxy	CC(=O)Oc1cccc(O)n1	CC(=O)Oc1c[c]cc(O)n1 + [H]	113.1
acetoxy	CC(=O)Oc1cccc(OC(C)=O)n1	CC(=O)Oc1c[c]cc(OC(C)=O)n1 + [H]	113.2
trifluoromethyl	CC(=O)Oc1cccc(C(F)(F)F)n1	CC(=O)Oc1c[c]cc(C(F)(F)F)n1 + [H]	113.4
cyano	CC(=O)Oc1cccc(C#N)n1	CC(=O)Oc1c[c]cc(C#N)n1 + [H]	113.6
nitro	CC(=O)Oc1cccc([N+](=O)[O-])n1	CC(=O)Oc1c[c]cc([N+](=O)[O-])n1 + [H]	113.9

substituent	molecule	product	bond dissociation enthalpy (kcal/mol)
tert-butyl	CC(C)(C)CC(N)(C#N)CCO	CC(C)(C)C[C](C#N)CCO + [NH2]	74.3
2-oxopropyl	CC(=O)CCC(N)(C#N)CCO	CC(=O)CC[C](C#N)CCO + [NH2]	76.8
isopropenyl	C=C(C)CC(N)(C#N)CCO	C=C(C)C[C](C#N)CCO + [NH2]	77.3
H	CC(N)(C#N)CCO	C[C](C#N)CCO + [NH2]	78.2
4-pyridyl	N#CC(N)(CCO)Cc1ccncc1	N#C[C](CCO)Cc1ccncc1 + [NH2]	78.3
cyclopropyl	N#CC(N)(CCO)CC1CC1	N#C[C](CCO)CC1CC1 + [NH2]	79.0